**Calculated proton affinities (gas phase, 298.15 K, ±0.02 eV)**

CC(=O)c1cccc(C)c1S:

| ion formed | atom | proton affinity (eV) |
| --- | --- | --- |
| CC(=[OH+])c1cccc(C)c1S | O | 9.099 |

CC(=O)c1cccc(C2CC2)c1N:

| ion formed | atom | proton affinity (eV) |
| --- | --- | --- |
| CC(=O)c1cccc(C2CC2)c1[NH3+] | N | 9.559 |
| CC(=[OH+])c1cccc(C2CC2)c1N | O | 9.054 |